Proton affinities, calculated (gas phase, 298.15 K, ±0.6 kcal/mol):

NC(=O)OB(O)N(N)c1cnns1

ion formed	atom	proton affinity (kcal/mol)
NC(=O)OB(O)N(N)c1cn[nH+]s1	N	222.1
NC(=O)OB(O)N(N)c1c[nH+]ns1	N	222.0
NC(=O)OB(O)N([NH3+])c1cnns1	N	203.2
NC(=[OH+])OB(O)N(N)c1cnns1	O	201.7
NC(=O)OB(O)[NH+](N)c1cnns1	N	194.1
NC(=O)[OH+]B(O)N(N)c1cnns1	O	179.8

NC(=O)OB(O)c1nnsc1N=Cc1cccc(Cl)c1

ion formed	atom	proton affinity (kcal/mol)
NC(=O)OB(O)c1[nH+]nsc1N=Cc1cccc(Cl)c1	N	222.8
NC(=O)OB(O)c1n[nH+]sc1N=Cc1cccc(Cl)c1	N	216.1
NC(=[OH+])OB(O)c1nnsc1N=Cc1cccc(Cl)c1	O	215.8
NC(=O)OB(O)c1nnsc1[NH+]=Cc1cccc(Cl)c1	N	215.2

NC(=O)OC(=O)Sc1nnon1

ion formed	atom	proton affinity (kcal/mol)
NC(=[OH+])OC(=O)Sc1nnon1	O	194.4
NC(=O)OC(=[OH+])Sc1nnon1	O	190.7
NC(=O)OC(=O)Sc1nno[nH+]1	N	187.1
NC(=O)OC(=O)Sc1non[nH+]1	N	186.9
NC(=O)OC(=O)Sc1n[nH+]on1	N	169.6